Computed positions (Å), a relaxed molecule. Atoms in the order of the SMILES, hydrogens last

# N[C@H]1C=CCC[C@H]1C1CC1

Bonds of each atom but hydrogen, with their lengths:
N1: C2 1.465, H11 1.011, H12 1.011
C2: N1 1.465, C3 1.503, C7 1.540, H13 1.095
C3: C2 1.503, C4 1.335, H14 1.083
C4: C3 1.335, C5 1.500, H15 1.084
C5: C4 1.500, C6 1.523, H16 1.091, H17 1.095
C6: C5 1.523, C7 1.524, H18 1.095, H19 1.091
C7: C2 1.540, C6 1.524, C8 1.505, H20 1.098
C8: C7 1.505, C9 1.503, C10 1.501, H21 1.083
C9: C8 1.503, C10 1.507, H22 1.080, H23 1.079
C10: C8 1.501, C9 1.507, H24 1.081, H25 1.079

Double bond: C3=C4

atom x y z
N1 -2.234 -0.244 0.476
C2 -0.864 -0.275 0.994
C3 -0.597 -1.657 1.520
C4 0.286 -2.499 0.978
C5 1.113 -2.170 -0.229
C6 0.563 -0.956 -0.966
C7 0.241 0.165 0.015
C8 -0.099 1.449 -0.693
C9 -0.002 2.753 0.049
C10 0.996 2.419 -1.029
H11 -2.328 -0.876 -0.308
H12 -2.467 0.685 0.151
H13 -0.850 0.422 1.838
H14 -1.191 -1.968 2.370
H15 0.421 -3.478 1.424
H16 1.155 -3.036 -0.892
H17 2.145 -1.977 0.081
H18 -0.350 -1.235 -1.502
H19 1.273 -0.604 -1.716
H20 1.139 0.348 0.620
H21 -0.896 1.375 -1.423
H22 0.341 2.713 1.072
H23 -0.730 3.522 -0.156
H24 1.998 2.160 -0.718
H25 0.933 2.963 -1.959